# Proton affinities of COC(=O)c1cccc(C=CCBr)c1 (computed, gas phase, 298.15 K, machine-learned potential, ±0.03 eV)

ion formed,atom,proton affinity (eV)
COC(=[OH+])c1cccc(C=CCBr)c1,O,8.935
C[OH+]C(=O)c1cccc(C=CCBr)c1,O,8.165